Vibrations, computed (isolated molecules, harmonic)

**O=C(N[C@@H]1CCCN1)c1ccccn1, C10H13N3O**

Frequencies (harmonic, cm-1): 35, 47, 63, 82, 122, 169, 228, 266, 289, 386, 409, 440, 466, 517, 561, 604, 626, 628, 701, 716, 762, 810, 835, 846, 898, 901, 927, 938, 960, 975, 988, 1014, 1022, 1034, 1062, 1090, 1110, 1120, 1156, 1160, 1171, 1211, 1219, 1255, 1266, 1290, 1308, 1321, 1329, 1352, 1385, 1404, 1454, 1467, 1491, 1500, 1501, 1535, 1548, 1618, 1642, 1726, 2995, 3052, 3060, 3068, 3091, 3124, 3137, 3178, 3195, 3212, 3226, 3592, 3612
Zero-point energy: 595.1 kJ/mol
Entropy at 298.15 K (vibrations below 60 cm^-1 counted as 60): 461.5 J/(mol K)
Rotational constants (GHz): 1.838, 0.339, 0.307

**CC(=O)[C@@H]1C[C@@H]2CCO[C@@H](CCO)[C@@]2(F)[C@@H](NO)[C@H]1CO, C14H24FNO5**

Frequencies (harmonic, cm-1): 40, 64, 68, 78, 86, 90, 118, 142, 162, 171, 183, 203, 217, 226, 238, 249, 251, 269, 278, 290, 296, 307, 344, 367, 390, 393, 438, 489, 522, 524, 541, 564, 572, 596, 630, 650, 682, 690, 710, 779, 796, 814, 848, 872, 892, 910, 933, 954, 971, 996, 1005, 1015, 1033, 1037, 1040, 1051, 1060, 1088, 1095, 1107, 1128, 1129, 1138, 1143, 1146, 1163, 1180, 1196, 1221, 1234, 1247, 1254, 1268, 1275, 1280, 1292, 1310, 1324, 1333, 1345, 1347, 1351, 1377, 1386, 1389, 1395, 1398, 1404, 1406, 1408, 1417, 1425, 1434, 1438, 1448, 1470, 1482, 1485, 1499, 1505, 1509, 1518, 1526, 1553, 1742, 2984, 3019, 3022, 3032, 3034, 3037, 3044, 3046, 3046, 3047, 3055, 3066, 3084, 3089, 3093, 3102, 3106, 3112, 3114, 3166, 3503, 3668, 3727, 3844
Zero-point energy: 1019.1 kJ/mol
Entropy at 298.15 K (vibrations below 60 cm^-1 counted as 60): 618.0 J/(mol K)
Rotational constants (GHz): 0.512, 0.211, 0.174

**CC(=O)[C@@H]1C[C@@H]2CCO[C@H](CCO)[C@@]2(F)[C@H](NO)[C@H]1CO, C14H24FNO5**

Frequencies (harmonic, cm-1): 26, 47, 66, 82, 99, 120, 132, 144, 154, 158, 173, 192, 194, 226, 239, 251, 262, 294, 299, 313, 329, 334, 368, 393, 394, 418, 454, 470, 482, 484, 508, 513, 568, 590, 599, 630, 636, 697, 730, 777, 824, 850, 881, 892, 900, 917, 928, 942, 970, 998, 1003, 1005, 1031, 1035, 1041, 1058, 1072, 1087, 1093, 1107, 1122, 1136, 1142, 1152, 1168, 1171, 1180, 1194, 1214, 1224, 1243, 1254, 1262, 1269, 1283, 1293, 1298, 1307, 1335, 1348, 1357, 1363, 1382, 1384, 1388, 1391, 1397, 1399, 1400, 1405, 1409, 1420, 1421, 1425, 1470, 1474, 1482, 1486, 1496, 1497, 1510, 1512, 1522, 1554, 1764, 2959, 2974, 2980, 3007, 3027, 3038, 3044, 3044, 3050, 3052, 3063, 3063, 3080, 3086, 3095, 3112, 3113, 3114, 3145, 3164, 3403, 3685, 3819, 3843
Zero-point energy: 1018.9 kJ/mol
Entropy at 298.15 K (vibrations below 60 cm^-1 counted as 60): 613.2 J/(mol K)
Rotational constants (GHz): 0.441, 0.256, 0.192

**CC(=O)[C@@H]1C[C@H]2CCO[C@@H](CCO)[C@@]2(F)[C@@H](NO)[C@@H]1CO, C14H24FNO5**

Frequencies (harmonic, cm-1): 41, 45, 65, 75, 107, 121, 126, 154, 165, 185, 195, 198, 212, 233, 239, 252, 273, 277, 284, 305, 309, 341, 368, 396, 405, 412, 422, 442, 468, 512, 517, 536, 537, 571, 595, 625, 631, 644, 668, 728, 834, 843, 859, 885, 902, 914, 930, 956, 960, 973, 989, 1010, 1026, 1037, 1044, 1050, 1068, 1076, 1084, 1091, 1101, 1118, 1136, 1142, 1151, 1167, 1187, 1202, 1212, 1217, 1238, 1255, 1261, 1273, 1296, 1305, 1316, 1321, 1338, 1350, 1353, 1362, 1383, 1388, 1395, 1399, 1401, 1404, 1409, 1412, 1414, 1420, 1430, 1435, 1454, 1474, 1480, 1485, 1497, 1503, 1509, 1520, 1524, 1557, 1760, 2986, 2999, 2999, 3014, 3016, 3042, 3042, 3047, 3050, 3052, 3056, 3077, 3090, 3104, 3110, 3113, 3119, 3121, 3159, 3164, 3504, 3690, 3842, 3847
Zero-point energy: 1019.3 kJ/mol
Entropy at 298.15 K (vibrations below 60 cm^-1 counted as 60): 611.5 J/(mol K)
Rotational constants (GHz): 0.466, 0.246, 0.211

**C#Cc1cccc(C(C)(C)C)c1, C12H14**

Frequencies (harmonic, cm-1): 41, 116, 121, 144, 233, 234, 276, 302, 319, 334, 348, 363, 388, 435, 483, 487, 535, 546, 616, 637, 657, 697, 712, 812, 813, 909, 917, 931, 947, 956, 962, 997, 1016, 1048, 1055, 1112, 1140, 1192, 1219, 1245, 1247, 1307, 1315, 1348, 1400, 1402, 1430, 1449, 1488, 1490, 1494, 1508, 1513, 1522, 1528, 1624, 1647, 2164, 3029, 3029, 3034, 3104, 3105, 3110, 3112, 3115, 3118, 3180, 3195, 3210, 3216, 3464
Zero-point energy: 581.4 kJ/mol
Entropy at 298.15 K (vibrations below 60 cm^-1 counted as 60): 439.4 J/(mol K)
Rotational constants (GHz): 1.687, 0.606, 0.493

**C=C/C=N\[C@@H]1CO1, C5H7NO**

Frequencies (harmonic, cm-1): 54, 118, 199, 269, 318, 436, 514, 684, 717, 797, 849, 937, 955, 969, 981, 1027, 1084, 1119, 1154, 1174, 1195, 1290, 1319, 1387, 1418, 1468, 1528, 1650, 1704, 3096, 3116, 3146, 3150, 3214, 3230, 3249
Zero-point energy: 296.1 kJ/mol
Entropy at 298.15 K (vibrations below 60 cm^-1 counted as 60): 347.6 J/(mol K)
Rotational constants (GHz): 6.669, 1.687, 1.436